Geometry and vibrations (computed, isolated molecules, Å, at the energy minimum)

**CC(=O)Nc1ccc(N)nc1, C7H9N3O**

Frequencies (harmonic, cm-1): 25, 40, 69, 157, 164, 307, 325, 345, 374, 422, 425, 509, 516, 522, 597, 618, 648, 666, 764, 820, 847, 876, 920, 970, 996, 1016, 1042, 1057, 1094, 1157, 1259, 1268, 1318, 1332, 1356, 1402, 1430, 1478, 1498, 1538, 1565, 1629, 1642, 1672, 1755, 3053, 3127, 3139, 3168, 3192, 3254, 3575, 3637, 3689
Zero-point energy: 420.3 kJ/mol
Entropy at 298.15 K (vibrations below 60 cm^-1 counted as 60): 423.0 J/(mol K)
Rotational constants (GHz): 3.734, 0.560, 0.489

20
CC(=O)Nc1ccc(N)nc1
H 2.518 2.439 2.969
C 1.439 1.539 0.758
C -1.591 -2.054 -2.788
C -0.197 -0.076 0.119
H 1.372 1.792 4.016
C 0.836 0.797 -0.238
N -0.901 -0.891 -0.787
H -1.098 -3.024 -2.744
O 0.133 -0.395 -2.757
C 1.014 1.396 2.084
C -0.548 -0.144 1.461
H 1.142 0.881 -1.266
H 2.234 2.231 0.514
N 1.560 2.164 3.100
H -1.619 -1.465 -0.382
C -0.701 -1.024 -2.133
H -2.563 -2.137 -2.304
H -1.343 -0.812 1.778
H -1.722 -1.782 -3.830
N 0.035 0.563 2.429

**CC(=O)Nc1ccc(NC(C)=O)nc1, C9H11N3O2**

Frequencies (harmonic, cm-1): 28, 37, 41, 46, 69, 93, 107, 190, 197, 269, 313, 390, 392, 398, 428, 512, 528, 530, 574, 601, 618, 645, 656, 701, 765, 833, 876, 882, 921, 966, 993, 1014, 1016, 1021, 1046, 1058, 1058, 1151, 1239, 1258, 1261, 1289, 1326, 1342, 1401, 1405, 1421, 1476, 1478, 1495, 1498, 1504, 1551, 1578, 1635, 1658, 1758, 1764, 3053, 3056, 3127, 3133, 3143, 3163, 3169, 3250, 3261, 3629, 3635
Zero-point energy: 519.9 kJ/mol
Entropy at 298.15 K (vibrations below 60 cm^-1 counted as 60): 501.5 J/(mol K)
Rotational constants (GHz): 2.467, 0.276, 0.249

25
CC(=O)Nc1ccc(NC(C)=O)nc1
O -1.467 -3.037 -1.963
C 2.791 2.440 0.200
H -3.211 -4.593 -0.355
C -0.011 -0.818 -0.850
N -2.153 -1.829 -0.155
C -1.121 -0.894 -0.011
H 3.347 3.661 1.910
H -4.293 -3.194 -0.343
C 0.759 1.022 0.478
C 3.467 3.635 0.828
N 1.648 2.045 0.843
H 0.092 -1.507 -1.671
H -0.571 1.508 2.099
N -1.309 -0.073 1.022
C -2.276 -2.831 -1.080
H -3.863 -3.990 -1.875
H -2.871 -1.730 0.543
C -3.501 -3.694 -0.896
O 3.218 1.901 -0.802
H 3.037 4.544 0.410
H 1.395 2.566 1.664
C -0.388 0.856 1.251
C 0.944 0.156 -0.600
H 1.816 0.249 -1.224
H 4.521 3.606 0.576

**CC(=O)Nc1ccc(S)nc1, C7H8N2OS**

Frequencies (harmonic, cm-1): 31, 40, 62, 139, 143, 222, 259, 295, 350, 369, 414, 455, 515, 520, 588, 618, 648, 735, 746, 854, 855, 908, 918, 970, 999, 1015, 1041, 1058, 1146, 1168, 1243, 1262, 1312, 1326, 1392, 1407, 1478, 1497, 1506, 1553, 1619, 1644, 1763, 2722, 3054, 3128, 3143, 3170, 3200, 3256, 3632
Zero-point energy: 373.1 kJ/mol
Entropy at 298.15 K (vibrations below 60 cm^-1 counted as 60): 436.3 J/(mol K)
Rotational constants (GHz): 3.684, 0.415, 0.374

19
CC(=O)Nc1ccc(S)nc1
H -1.458 2.982 0.732
C -0.688 2.328 0.347
C -0.492 -3.553 0.239
C 1.296 0.782 -0.635
N 1.459 2.102 -0.685
O -1.848 -1.690 0.885
N 0.141 -1.252 -0.137
C -0.854 0.954 0.394
H -1.741 0.508 0.808
H 0.096 -3.858 1.104
H 0.947 -1.693 -0.545
C -0.825 -2.086 0.364
H 1.877 4.553 -0.835
C 0.169 0.151 -0.113
H 0.078 -3.776 -0.662
S 0.671 4.613 -0.263
C 0.478 2.861 -0.201
H 2.113 0.190 -1.033
H -1.418 -4.117 0.236

**CC(=O)Oc1ccc(C#N)nc1, C8H6N2O2**

Frequencies (harmonic, cm-1): 33, 56, 74, 89, 144, 165, 284, 307, 389, 412, 460, 483, 548, 556, 593, 628, 656, 741, 774, 838, 869, 916, 952, 984, 1026, 1041, 1071, 1134, 1225, 1237, 1254, 1286, 1312, 1411, 1412, 1480, 1487, 1510, 1623, 1636, 1835, 2288, 3069, 3145, 3187, 3200, 3211, 3224
Zero-point energy: 336.5 kJ/mol
Entropy at 298.15 K (vibrations below 60 cm^-1 counted as 60): 434.8 J/(mol K)
Rotational constants (GHz): 3.544, 0.451, 0.422

18
CC(=O)Oc1ccc(C#N)nc1
C -3.687 -1.098 -1.485
N -2.286 -0.357 0.273
C 3.060 0.862 1.699
C -1.367 -0.482 -1.953
H 0.700 0.123 -2.155
O 1.165 0.804 0.312
N -4.703 -1.471 -1.894
O 1.451 -0.935 1.728
C -2.399 -0.631 -1.033
C 1.833 0.111 1.293
H 2.765 1.799 2.168
C -1.110 0.083 0.703
C -0.022 0.266 -0.147
H 3.633 0.262 2.396
H -1.526 -0.720 -2.993
C -0.141 -0.020 -1.493
H -1.022 0.300 1.758
H 3.655 1.104 0.823

**CC(=O)Oc1ccc(C(N)=O)cn1, C8H8N2O3**

Frequencies (harmonic, cm-1): 28, 56, 63, 68, 95, 153, 195, 283, 295, 357, 406, 418, 436, 480, 518, 558, 586, 594, 650, 654, 728, 754, 797, 847, 883, 935, 959, 1008, 1032, 1043, 1070, 1098, 1135, 1160, 1234, 1271, 1288, 1329, 1388, 1406, 1413, 1481, 1487, 1522, 1625, 1631, 1644, 1760, 1830, 3068, 3146, 3176, 3185, 3212, 3226, 3599, 3732
Zero-point energy: 412.7 kJ/mol
Entropy at 298.15 K (vibrations below 60 cm^-1 counted as 60): 463.8 J/(mol K)
Rotational constants (GHz): 2.655, 0.372, 0.352

21
CC(=O)Oc1ccc(C(N)=O)cn1
C 0.420 1.863 0.241
N 0.863 3.471 2.004
C 0.556 3.282 0.689
C -0.248 1.611 -0.957
C -0.709 -4.202 -0.778
H 0.850 4.422 2.328
H 0.694 2.748 2.676
H -0.900 0.046 -2.298
H -0.560 -4.287 -1.851
O 0.422 4.207 -0.088
C -0.852 -2.767 -0.382
H 1.520 0.925 1.844
C 0.949 0.782 0.935
H 0.173 -4.609 -0.286
O 0.089 -2.002 -1.018
O -1.655 -2.312 0.379
C 0.172 -0.689 -0.591
N 0.833 -0.486 0.528
C -0.384 0.305 -1.386
H -1.588 -4.752 -0.465
H -0.644 2.443 -1.521